**Tautomeric equilibria, calculated (isolated molecules, 298.15 K, machine-learned potential, ±0.5 kcal/mol)**

tautomer A: tautomer B, ΔH (A to B) (kcal/mol), ΔG (A to B) (kcal/mol)
- Oc1cncnc1O: O=C1CNC=NC1=O, 18.5, 17.2
- Oc1cncnc1O: O=c1nc[nH]cc1O, 2.2, 2.3
- Oc1cncnc1O: O=c1[nH]cncc1O, -4.5, -4.4
- Oc1cncnc1O: O=C1CN=CNC1=O, 10.6, 9.5
- O=C(O)C(=O)CCCl: O=C(O)C(O)=CCCl, 3.1, 3.1
- N#Cc1nccc(O)n1: N#Cc1nccc(=O)[nH]1, 1.8, 1.6
- N#Cc1nccc(O)n1: N#Cc1nc(=O)cc[nH]1, 10.4, 9.9
- O=C(O)C1CCC(SCc2ncon2)OC1: OC(O)=C1CCC(SCc2ncon2)OC1, 27.1, 26.6
- COCC(=O)c1cccc(Cl)c1: COC=C(O)c1cccc(Cl)c1, 5.7, 5.4
- COC(=O)CN=CCSC: COC(O)=CN=CCSC, 17.0, 17.4
- C=CCc1cccc(C(C)=O)c1: C=CCc1cccc(C(=C)O)c1, 12.4, 12.7
- Oc1ccc(CCc2nnsn2)cc1O: OC1=C(O)CC(=CC=C2N=NSN2)C=C1, 53.4, 52.0
- Oc1ccc(CCc2nnsn2)cc1O: O=C1C=CC(C=CC2=NSNN2)=CC1O, 52.1, 51.6
- Oc1ccc(CCc2nnsn2)cc1O: O=C1CC(=CCc2nnsn2)C=CC1O, 25.2, 24.7
- Oc1ccc(CCc2nnsn2)cc1O: Oc1ccc(C=CC2=NSNN2)cc1O, 29.8, 29.4
- C=CC(C(C)=O)S(C)=O: C=CC(=C(C)O)S(C)=O, 1.8, 2.0
- C=CC(C(C)=O)S(C)=O: C=CC(C(=C)O)S(C)=O, 9.4, 10.2
- C=CC(C(C)=O)S(C)=O: CC=C(C(C)=O)S(C)=O, 0.1, 0.0
- C=CC(C(C)=O)S(C)=O: C=C(O)C(=CC)S(C)=O, 6.4, 7.2
- COCNC(=O)c1cccc(N(C)C)c1: COCN=C(O)c1cccc(N(C)C)c1, 11.5, 11.9
- CC(=O)Oc1ccc(C(=O)O)cn1: C=C(O)Oc1ccc(C(=O)O)cn1, 20.1, 21.2
- CC(=O)OCC=CC(=O)CCO: C=C(O)OCC=CC(O)=CCO, 37.7, 38.5
- CC(=O)OCC=CC(=O)CCO: C=C(O)OCC=CC(=O)CCO, 26.0, 26.5
- CC(=O)OCC=CC(=O)CCO: CC(=O)OCC=CC(O)=CCO, 8.3, 8.6